Conformers, calculated (isolated molecules, atoms numbered as in the SMILES, hydrogens last, ±0.1 kcal/mol)

COc1cnccc1C[N+](=O)[O-]

conformer: shape | ΔE (kcal/mol)
- 1: C1-O2-C3-C4 3°; C7-C8-C9-N10 -114°; C8-C9-N10-O11 24° | 0.00
- 2: C1-O2-C3-C4 1°; C7-C8-C9-N10 -79°; C8-C9-N10-O11 83° | 0.96
- 3: C1-O2-C3-C4 -3°; C7-C8-C9-N10 70°; C8-C9-N10-O11 -85° | 1.00

OCNCc1cc(C(F)F)cc2cccc(SCC(F)F)c12

- 1: H23-O1-C2-N3 71°; O1-C2-N3-C4 -66°; C2-N3-C4-C5 -178°; N3-C4-C5-C6 8°; C6-C7-C8-F9 -57° | 0.00
- 2: H23-O1-C2-N3 50°; O1-C2-N3-C4 70°; C2-N3-C4-C5 51°; N3-C4-C5-C6 -103°; C6-C7-C8-F9 -55° | 0.26
- 3: H23-O1-C2-N3 -52°; O1-C2-N3-C4 168°; C2-N3-C4-C5 -174°; N3-C4-C5-C6 -119°; C6-C7-C8-F9 -52° | 0.27
- 4: H23-O1-C2-N3 171°; O1-C2-N3-C4 -57°; C2-N3-C4-C5 -66°; N3-C4-C5-C6 98°; C6-C7-C8-F9 -52° | 0.40
- 5: H23-O1-C2-N3 80°; O1-C2-N3-C4 -63°; C2-N3-C4-C5 -175°; N3-C4-C5-C6 10°; C6-C7-C8-F9 -173° | 0.97

N[C@H]1CCCC[C@H]1NC[C@H]1CC[C@H]2Cc3[nH]ccc3[C@H]21

- 1: H21-N1-C2-C3 -49°; C6-C7-N8-C9 -162°; C7-N8-C9-C10 167°; N8-C9-C10-C11 177°; N1 on C2 axial; N8 on C7 equatorial | 0.00
- 2: H21-N1-C2-C3 -176°; C6-C7-N8-C9 -134°; C7-N8-C9-C10 -73°; N8-C9-C10-C11 -178°; N1 on C2 axial; N8 on C7 equatorial | 0.69
- 3: H21-N1-C2-C3 -70°; C6-C7-N8-C9 -66°; C7-N8-C9-C10 -171°; N8-C9-C10-C11 -178°; N1 on C2 axial; N8 on C7 equatorial | 1.88
- 4: H21-N1-C2-C3 -70°; C6-C7-N8-C9 179°; C7-N8-C9-C10 174°; N8-C9-C10-C11 64°; N1 on C2 axial; N8 on C7 equatorial | 2.26
- 5: H21-N1-C2-C3 175°; C6-C7-N8-C9 -143°; C7-N8-C9-C10 179°; N8-C9-C10-C11 174°; N1 on C2 equatorial; N8 on C7 axial | 3.22